Computed bond lengths and angles of CC(C)c1cc(NO)c2nccnc2c1SCc1ccccc1 (isolated molecules, atoms numbered as in the SMILES, hydrogens last)

bond,length (Å)
C1-C2,1.529
C2-C3,1.528
C2-C4,1.511
C4:C5,1.420
C5:C6,1.368
C6-N7,1.395
N7-O8,1.418
C6:C9,1.425
C9:N10,1.355
N10:C11,1.314
C11:C12,1.410
C12:N13,1.314
N13:C14,1.359
C14:C15,1.430
C15-S16,1.766
S16-C17,1.824
C17-C18,1.497
C18:C19,1.394
C19:C20,1.392
C20:C21,1.390
C21:C22,1.393
C22:C23,1.389
C15:C4,1.385
C23:C18,1.396
C14:C9,1.415

angle,value (degrees)
C1-C2-C3,111.2
C1-C2-C4,110.6
C3-C2-C4,111.5
C2-C4-C5,117.1
C2-C4-C15,122.9
C5-C4-C15,120.0
C4-C5-C6,122.1
C5-C6-N7,123.9
C5-C6-C9,119.0
N7-C6-C9,117.0
C6-N7-O8,112.2
C6-C9-N10,118.2
C6-C9-C14,119.6
N10-C9-C14,122.2